**Electron affinities of radicals, computed (gas phase, 298.15 K, ±0.6 kcal/mol)**

radical: anion; electron affinity (kcal/mol)
- [CH2]C(=O)Oc1ccc2ccc(Br)cc2n1: [CH2-]C(=O)Oc1ccc2ccc(Br)cc2n1; 59.0
- [C]#CCNc1cccc(C)c1: [C-]#CCNc1cccc(C)c1; 75.0
- C#CC[N]c1cccc(C)c1: C#CC[N-]c1cccc(C)c1; 41.9
- Cc1ccc(C=CC([O])C(C)C)cc1: Cc1ccc(C=CC([O-])C(C)C)cc1; 53.3